# Electron affinities of radicals (computed, gas phase, 298.15 K, from a machine-learned potential, ±0.5 kcal/mol)

radical: anion | electron affinity (kcal/mol)
CC(C)(C[NH])C1CC1: CC(C)(C[NH-])C1CC1 | 19.8
COC[C](O)C(=O)CB(O)O: COC[C-](O)C(=O)CB(O)O | 48.3
COCC(O)C(=O)[CH]B(O)O: COCC(O)C(=O)[CH-]B(O)O | 67.9
COCC(O)C(=O)CB([O])O: COCC(O)C(=O)CB([O-])O | 79.3
[CH2]C(=O)NCC(O)CC(C)(C)C: [CH2-]C(=O)NCC(O)CC(C)(C)C | 48.5
CC(=O)[N]CC(O)CC(C)(C)C: CC(=O)[N-]CC(O)CC(C)(C)C | 71.8
CC(=O)NCC([O])CC(C)(C)C: CC(=O)NCC([O-])CC(C)(C)C | 63.5
[CH2]C(=O)c1cc(C(C)(C)C)[nH]n1: [CH2-]C(=O)c1cc(C(C)(C)C)[nH]n1 | 40.3
CC(=O)C1=N[N]C(C(C)(C)C)=C1: CC(=O)c1cc(C(C)(C)C)[n-]n1 | 79.4
CSC([N]C(C)=O)NC(=O)c1ccccc1: CSC([N-]C(C)=O)NC(=O)c1ccccc1 | 81.9
[CH2]C(=O)NC(NC(=O)c1ccccc1)SC: [CH2-]C(=O)NC(NC(=O)c1ccccc1)SC | 54.2
CC([NH])(O)c1ccc(Cl)cc1: CC([NH-])(O)c1ccc(Cl)cc1 | 44.0
CC(N)([O])c1ccc(Cl)cc1: CC(N)([O-])c1ccc(Cl)cc1 | 59.9
[CH2]S(=O)(=O)OC(C)CCN(C)C: [CH2-]S(=O)(=O)OC(C)CCN(C)C | 56.4